Relaxed molecules, computed positions (Å). Atoms in the order of the SMILES, hydrogens last

C1: at (-2.508, 1.846, -0.568)
C2: at (-1.720, 2.072, 0.481)
C3: at (-0.539, 1.240, 0.886)
S4: at (-0.222, -0.110, -0.276)
C5: at (1.427, -0.478, 0.159)
C6: at (2.269, -1.251, -0.539)
S7: at (1.845, -2.031, -2.048)
C8: at (2.240, -0.814, -3.265)
O9: at (0.419, -2.210, -2.070)
O10: at (2.725, -3.145, -2.226)
S11: at (-0.761, 0.669, 2.593)
C12: at (-2.093, -0.482, 2.511)
O13: at (0.431, -0.035, 2.972)
O14: at (-1.182, 1.809, 3.353)
H15: at (-2.348, 1.025, -1.254)
H16: at (-3.340, 2.505, -0.771)
H17: at (-1.915, 2.905, 1.144)
H18: at (0.349, 1.871, 0.977)
H19: at (1.758, -0.057, 1.100)
H20: at (3.270, -1.449, -0.186)
H21: at (3.303, -0.598, -3.219)
H22: at (1.982, -1.257, -4.225)
H23: at (1.640, 0.073, -3.078)
H24: at (-2.969, 0.019, 2.106)
H25: at (-2.265, -0.782, 3.542)
H26: at (-1.799, -1.333, 1.904)

Bonds of each atom but hydrogen, with their lengths:
C1: C2 1.331, H15 1.082, H16 1.081
C2: C1 1.331, C3 1.500, H17 1.082
C3: C2 1.500, S4 1.809, S11 1.814, H18 1.093
S4: C3 1.809, C5 1.745
C5: S4 1.745, C6 1.339, H19 1.083
C6: C5 1.339, S7 1.751, H20 1.080
S7: C6 1.751, C8 1.766, O9 1.437, O10 1.431
C8: S7 1.766, H21 1.086, H22 1.088, H23 1.087
O9: S7 1.437
O10: S7 1.431
S11: C3 1.814, C12 1.762, O13 1.435, O14 1.433
C12: S11 1.762, H24 1.087, H25 1.087, H26 1.086
O13: S11 1.435
O14: S11 1.433

Double bonds: C1=C2, C5=C6, S7=O9, S7=O10, S11=O13, S11=O14

SMILES: C=C[C@H](S/C=C\S(C)(=O)=O)S(C)(=O)=O

O1: at (-3.108, -0.105, -0.258)
C2: at (-2.076, -0.740, -0.189)
C3: at (-0.941, -0.527, -1.124)
C4: at (-1.004, 0.412, -2.069)
C5: at (0.102, 0.711, -3.024)
O6: at (1.153, -0.207, -2.858)
C7: at (0.592, 2.131, -2.809)
C8: at (1.635, 2.418, -1.834)
O9: at (1.933, 2.358, -3.245)
C10: at (-1.854, -1.781, 0.893)
C11: at (-0.760, -1.326, 1.827)
C12: at (-0.987, -0.248, 2.684)
C13: at (0.019, 0.210, 3.525)
C14: at (1.269, -0.402, 3.519)
C15: at (1.505, -1.474, 2.667)
C16: at (0.495, -1.933, 1.826)
H17: at (-0.057, -1.141, -1.019)
H18: at (-1.900, 1.017, -2.146)
H19: at (-0.294, 0.653, -4.047)
H20: at (1.921, 0.188, -3.289)
H21: at (-0.108, 2.914, -3.078)
H22: at (2.042, 1.603, -1.253)
H23: at (1.704, 3.409, -1.407)
H24: at (-1.571, -2.725, 0.424)
H25: at (-2.794, -1.915, 1.422)
H26: at (-1.957, 0.233, 2.684)
H27: at (-0.172, 1.043, 4.186)
H28: at (2.052, -0.047, 4.173)
H29: at (2.472, -1.957, 2.656)
H30: at (0.682, -2.768, 1.165)

Bonds of each atom but hydrogen, with their lengths:
O1: C2 1.214
C2: O1 1.214, C3 1.486, C10 1.518
C3: C2 1.486, C4 1.334, H17 1.081
C4: C3 1.334, C5 1.492, H18 1.084
C5: C4 1.492, O6 1.405, C7 1.517, H19 1.099
O6: C5 1.405, H20 0.965
C7: C5 1.517, C8 1.456, O9 1.428, H21 1.084
C8: C7 1.456, O9 1.443, H22 1.080, H23 1.081
O9: C7 1.428, C8 1.443
C10: C2 1.518, C11 1.509, H24 1.091, H25 1.087
C11: C10 1.509, C12 1.396, C16 1.394
C12: C11 1.396, C13 1.389, H26 1.083
C13: C12 1.389, C14 1.392, H27 1.080
C14: C13 1.392, C15 1.390, H28 1.080
C15: C14 1.390, C16 1.392, H29 1.081
C16: C11 1.394, C15 1.392, H30 1.081

Double bonds: O1=C2, C3=C4
Aromatic bonds: C11:C12, C11:C16, C12:C13, C13:C14, C14:C15, C15:C16

SMILES: O=C(/C=C/[C@H](O)[C@H]1CO1)Cc1ccccc1